# Bond dissociation enthalpies of COC(C)(OC)B(O)O, computed (gas phase, 298.15 K, ±0.5 kcal/mol)

bond  radicals formed                           bond dissociation enthalpy (kcal/mol)
B-O   COC(C)([B]O)OC + hydroxyl radical, [OH]   153.5
O-H   COC(C)(OC)B([O])O + hydrogen atom, [H]    111.1
C-H   [CH2]C(OC)(OC)B(O)O + hydrogen atom, [H]  101.8
C-B   CO[C](C)OC + O[B]O                        96.6
C-H   [CH2]OC(C)(OC)B(O)O + hydrogen atom, [H]  96.4
C-O   methoxy radical, C[O] + CO[C](C)B(O)O     78.1
C-C   CO[C](OC)B(O)O + methyl radical, [CH3]    77.2
C-O   methyl radical, [CH3] + COC(C)([O])B(O)O  75.9